Tautomeric equilibria, calculated (gas phase, 298.15 K, ±0.02 eV):

tautomer A: tautomer B | ΔH (A to B) (eV) | ΔG (A to B) (eV)
CCCNC(=O)C(N)C(N)=O: CCCNC(=O)C(N)C(=N)O | 0.514 | 0.531
CCCNC(=O)C(N)C(N)=O: CCCNC(O)=C(N)C(=N)O | 1.611 | 1.614
CCCNC(=O)C(N)C(N)=O: CCCN=C(O)C(N)C(=N)O | 1.076 | 1.085
CCCNC(=O)C(N)C(N)=O: CCCN=C(O)C(N)C(N)=O | 0.585 | 0.588